Computed positions (Å), a relaxed molecule. Atoms in the order of the SMILES, hydrogens last

COC[C@@H](C=O)CN(C)C

atom  x (Å)  y (Å)  z (Å)
C1    1.26   2.26   2.53
O2    0.54   2.17   1.33
C3    0.71   0.90   0.73
C4    -0.11  0.86   -0.55
C5    0.38   1.94   -1.50
O6    0.82   1.71   -2.60
C7    -0.07  -0.50  -1.22
N8    -0.44  -1.59  -0.32
C9    -0.19  -2.86  -0.97
C10   -1.84  -1.50  0.07
H11   2.34   2.15   2.36
H12   1.07   3.25   2.95
H13   0.94   1.50   3.25
H14   1.77   0.72   0.50
H15   0.38   0.10   1.40
H16   -1.13  1.14   -0.28
H17   0.32   2.97   -1.11
H18   0.95   -0.69  -1.57
H19   -0.70  -0.49  -2.12
H20   -0.79  -2.98  -1.89
H21   -0.45  -3.68  -0.30
H22   0.86   -2.94  -1.23
H23   -2.51  -1.50  -0.80
H24   -2.09  -2.35  0.70
H25   -2.02  -0.59  0.65

Double bond: C5=O6

Angles: C1–O2–C3 111°, O2–C3–C4 108°, C3–C4–C5 109°, C3–C4–C7 112°, C5–C4–C7 111°, C4–C5–O6 124°, C4–C7–N8 113°, C7–N8–C9 110°, C7–N8–C10 111°, C9–N8–C10 110°